Bonds broken and formed (computed, gas phase, 298.15 K, bond dissociation enthalpies in kJ/mol, ±2 kJ/mol)

CCCC(=O)CC(C)C + BrBr (bromine) -> CBr (bromomethane) + CC(C)CC(=O)CCBr
Broken: C-C in CCCC(=O)CC(C)C 377, Br-Br in BrBr (bromine) 192
Formed: C-Br in CBr (bromomethane) 294, C-Br in CC(C)CC(=O)CCBr 298
ΔH = 569 - 592 = -23 kJ/mol